Bond dissociation enthalpy by substituent (calculated, gas phase, 298.15 K, machine-learned potential, ±0.5 kcal/mol):

substituent: molecule | product | bond dissociation enthalpy (kcal/mol)
H: COC(CC(C)=O)OC | [CH3] + COC([O])CC(C)=O | 82.4
ethyl: CCC(CC(C)=O)(OC)OC | CCC([O])(CC(C)=O)OC + [CH3] | 82.7
vinyl: C=CC(CC(C)=O)(OC)OC | C=CC([O])(CC(C)=O)OC + [CH3] | 83.6
4-methoxyphenyl: COc1ccc(C(CC(C)=O)(OC)OC)cc1 | COc1ccc(C([O])(CC(C)=O)OC)cc1 + [CH3] | 84.6
4-methylphenyl: COC(CC(C)=O)(OC)c1ccc(C)cc1 | [CH3] + COC([O])(CC(C)=O)c1ccc(C)cc1 | 84.7
ethynyl: C#CC(CC(C)=O)(OC)OC | C#CC([O])(CC(C)=O)OC + [CH3] | 85.9